Electron affinities of radicals, computed (gas phase, 298.15 K, ±1.9 kJ/mol)

radical	anion	electron affinity (kJ/mol)
CSc1cocc1[NH]	CSc1cocc1[NH-]	137
CSc1cocc1[O]	CSc1cocc1[O-]	201
CSc1cocc1[S]	CSc1cocc1[S-]	229